Computed bond lengths and angles (isolated molecules, atoms numbered as in the SMILES, hydrogens last)

**CN[C@]1(S)CC[C@H]2Cc3ccoc3[C@@H](N)[C@H]2O1**

bond: length (Å)
C1-N2: 1.464
N2-C3: 1.438
C3-S4: 1.835
C3-C5: 1.526
C5-C6: 1.529
C6-C7: 1.547
C7-C8: 1.538
C8-C9: 1.491
C9:C10: 1.436
C10:C11: 1.355
C11:O12: 1.364
O12:C13: 1.362
C13-C14: 1.488
C14-N15: 1.458
C14-C16: 1.529
C16-O17: 1.428
O17-C3: 1.431
C16-C7: 1.527
C13:C9: 1.352

angle: value (degrees)
C1-N2-C3: 115.0
N2-C3-S4: 107.4
N2-C3-C5: 111.1
N2-C3-O17: 112.2
S4-C3-C5: 111.5
S4-C3-O17: 102.7
C5-C3-O17: 111.6
C3-C5-C6: 113.2
C5-C6-C7: 112.2
C6-C7-C8: 110.7
C6-C7-C16: 108.4
C8-C7-C16: 111.6
C7-C8-C9: 111.1
C8-C9-C10: 132.3

**CN[C@]1(S)CC[C@@H]2Cc3ccoc3[C@H](N)[C@@H]2O1**

bond: length (Å)
C1-N2: 1.460
N2-C3: 1.427
C3-S4: 1.857
C3-C5: 1.527
C5-C6: 1.526
C6-C7: 1.529
C7-C8: 1.538
C8-C9: 1.492
C9:C10: 1.436
C10:C11: 1.355
C11:O12: 1.364
O12:C13: 1.362
C13-C14: 1.490
C14-N15: 1.456
C14-C16: 1.529
C16-O17: 1.429
O17-C3: 1.421
C16-C7: 1.527
C13:C9: 1.353

angle: value (degrees)
C1-N2-C3: 116.5
N2-C3-S4: 109.3
N2-C3-C5: 109.1
N2-C3-O17: 109.7
S4-C3-C5: 111.0
S4-C3-O17: 107.0
C5-C3-O17: 110.8
C3-C5-C6: 113.0
C5-C6-C7: 111.3
C6-C7-C8: 111.8
C6-C7-C16: 107.3
C8-C7-C16: 112.7
C7-C8-C9: 111.0
C8-C9-C10: 131.9

**Cc1ccc([C@@H]2CC[C@H](P(C)C)CC2)cc1**

bond: length (Å)
C1-C2: 1.503
C2:C3: 1.392
C3:C4: 1.391
C4:C5: 1.393
C5-C6: 1.507
C6-C7: 1.532
C7-C8: 1.526
C8-C9: 1.533
C9-P10: 1.861
P10-C11: 1.839
P10-C12: 1.839
C9-C13: 1.533
C13-C14: 1.526
C5:C15: 1.396
C15:C16: 1.389
C16:C2: 1.395
C14-C6: 1.532

angle: value (degrees)
C1-C2-C3: 121.0
C1-C2-C16: 121.1
C3-C2-C16: 117.9
C2-C3-C4: 121.0
C3-C4-C5: 121.2
C4-C5-C6: 121.0
C4-C5-C15: 117.9
C6-C5-C15: 121.2
C5-C6-C7: 111.9
C5-C6-C14: 111.9
C7-C6-C14: 110.2
C6-C7-C8: 111.4
C7-C8-C9: 112.3
C8-C9-P10: 111.7

**Cc1ccc([C@@H]2CC[C@@H](P(C)C)CC2)cc1**

bond: length (Å)
C1-C2: 1.503
C2:C3: 1.393
C3:C4: 1.391
C4:C5: 1.393
C5-C6: 1.507
C6-C7: 1.530
C7-C8: 1.526
C8-C9: 1.530
C9-P10: 1.851
P10-C11: 1.839
P10-C12: 1.839
C9-C13: 1.530
C13-C14: 1.526
C5:C15: 1.396
C15:C16: 1.389
C16:C2: 1.395
C14-C6: 1.530

angle: value (degrees)
C1-C2-C3: 121.1
C1-C2-C16: 121.0
C3-C2-C16: 117.9
C2-C3-C4: 121.0
C3-C4-C5: 121.2
C4-C5-C6: 120.9
C4-C5-C15: 117.8
C6-C5-C15: 121.3
C5-C6-C7: 112.1
C5-C6-C14: 112.1
C7-C6-C14: 109.8
C6-C7-C8: 111.6
C7-C8-C9: 111.8
C8-C9-P10: 110.6

**C#C[C@H]1C[C@H](C)C[C@](C(=O)c2nn[nH]c2O)(C(F)(F)F)C1**

bond: length (Å)
C1#C2: 1.206
C2-C3: 1.467
C3-C4: 1.534
C4-C5: 1.523
C5-C6: 1.520
C5-C7: 1.525
C7-C8: 1.536
C8-C9: 1.539
C9=O10: 1.231
C9-C11: 1.450
C11:N12: 1.373
N12:N13: 1.287
N13:N14: 1.371
N14:C15: 1.334
C15-O16: 1.316
C8-C17: 1.533
C17-F18: 1.339
C17-F19: 1.333
C17-F20: 1.340
C8-C21: 1.538
C21-C3: 1.537
C15:C11: 1.387

angle: value (degrees)
C1-C2-C3: 178.0
C2-C3-C4: 110.1
C2-C3-C21: 113.0
C4-C3-C21: 110.7
C3-C4-C5: 111.3
C4-C5-C6: 111.5
C4-C5-C7: 109.6
C6-C5-C7: 110.0
C5-C7-C8: 113.0
C7-C8-C9: 115.1
C7-C8-C17: 108.0
C7-C8-C21: 110.5
C9-C8-C17: 105.3
C9-C8-C21: 109.2

**C#C[C@H]1C[C@@H](C)C[C@@](C(=O)c2nn[nH]c2O)(C(F)(F)F)C1**

bond: length (Å)
C1#C2: 1.206
C2-C3: 1.462
C3-C4: 1.532
C4-C5: 1.524
C5-C6: 1.521
C5-C7: 1.526
C7-C8: 1.536
C8-C9: 1.536
C9=O10: 1.232
C9-C11: 1.449
C11:N12: 1.373
N12:N13: 1.286
N13:N14: 1.372
N14:C15: 1.334
C15-O16: 1.317
C8-C17: 1.529
C17-F18: 1.337
C17-F19: 1.338
C17-F20: 1.336
C8-C21: 1.534
C21-C3: 1.534
C15:C11: 1.387

angle: value (degrees)
C1-C2-C3: 178.6
C2-C3-C4: 111.1
C2-C3-C21: 110.0
C4-C3-C21: 111.1
C3-C4-C5: 111.5
C4-C5-C6: 111.3
C4-C5-C7: 110.1
C6-C5-C7: 110.3
C5-C7-C8: 111.6
C7-C8-C9: 112.6
C7-C8-C17: 109.2
C7-C8-C21: 110.0
C9-C8-C17: 106.7
C9-C8-C21: 109.6